Bond lengths and angles, computed (isolated molecules, atoms numbered as in the SMILES, hydrogens last)

**N#CC/C=C/C(=O)OCCO**

bond,length (Å)
N1#C2,1.155
C2-C3,1.461
C3-C4,1.499
C4=C5,1.332
C5-C6,1.479
C6=O7,1.212
C6-O8,1.332
O8-C9,1.446
C9-C10,1.518
C10-O11,1.408

angle,value (degrees)
N1-C2-C3,178.6
C2-C3-C4,113.3
C3-C4-C5,125.2
C4-C5-C6,119.5
C5-C6-O7,124.7
C5-C6-O8,110.9
O7-C6-O8,124.4
C6-O8-C9,117.3
O8-C9-C10,113.8
C9-C10-O11,114.3

**N#CC/C=C\C(=O)OCCO**

bond,length (Å)
N1#C2,1.156
C2-C3,1.463
C3-C4,1.511
C4=C5,1.336
C5-C6,1.482
C6=O7,1.205
C6-O8,1.341
O8-C9,1.442
C9-C10,1.508
C10-O11,1.407

angle,value (degrees)
N1-C2-C3,178.8
C2-C3-C4,112.7
C3-C4-C5,127.3
C4-C5-C6,127.9
C5-C6-O7,122.7
C5-C6-O8,113.1
O7-C6-O8,124.1
C6-O8-C9,115.8
O8-C9-C10,107.3
C9-C10-O11,112.6

**CN(C)C/C=N/CN(C)C**

bond,length (Å)
C1-N2,1.451
N2-C3,1.453
N2-C4,1.454
C4-C5,1.497
C5=N6,1.267
N6-C7,1.463
C7-N8,1.441
N8-C9,1.451
N8-C10,1.454

angle,value (degrees)
C1-N2-C3,110.1
C1-N2-C4,110.4
C3-N2-C4,110.6
N2-C4-C5,110.8
C4-C5-N6,122.2
C5-N6-C7,116.6
N6-C7-N8,113.0
C7-N8-C9,112.0
C7-N8-C10,112.6
C9-N8-C10,111.1

**CN(C)C/C=N\CN(C)C**

bond,length (Å)
C1-N2,1.451
N2-C3,1.453
N2-C4,1.451
C4-C5,1.507
C5=N6,1.269
N6-C7,1.464
C7-N8,1.440
N8-C9,1.453
N8-C10,1.453

angle,value (degrees)
C1-N2-C3,110.0
C1-N2-C4,110.7
C3-N2-C4,110.4
N2-C4-C5,111.2
C4-C5-N6,126.9
C5-N6-C7,117.9
N6-C7-N8,113.1
C7-N8-C9,111.7
C7-N8-C10,111.7
C9-N8-C10,111.0

**C/C=C\[C@@H](C=O)B(O)O**

bond,length (Å)
C1-C2,1.497
C2=C3,1.336
C3-C4,1.505
C4-C5,1.509
C5=O6,1.214
C4-B7,1.600
B7-O8,1.359
B7-O9,1.353

angle,value (degrees)
C1-C2-C3,126.0
C2-C3-C4,124.2
C3-C4-C5,112.1
C3-C4-B7,115.3
C5-C4-B7,112.6
C4-C5-O6,124.3
C4-B7-O8,117.8
C4-B7-O9,122.1
O8-B7-O9,120.1